Computed electron affinities of radicals (isolated molecules, 298.15 K, from a machine-learned potential, ±0.4 kcal/mol)

radical        anion           electron affinity (kcal/mol)
N[CH]C(=O)NCN  N[CH-]C(=O)NCN  27.0
[NH]CNC(=O)CN  [NH-]CNC(=O)CN  37.2
NC[N]C(=O)CN   NC[N-]C(=O)CN   66.7